# Bond dissociation enthalpies of COC(=O)c1c(OC)cccc1C(F)(F)F, calculated (isolated molecules, 298.15 K, machine-learned potential, ±0.6 kcal/mol)

{"bond": "C-F", "radicals_formed": "COC(=O)c1c(OC)cccc1[C](F)F + [F]", "bond_dissociation_enthalpy_kcal_per_mol": 119.0}
{"bond": "C-H", "radicals_formed": "COC(=O)c1c(C(F)(F)F)[c]ccc1OC + [H]", "bond_dissociation_enthalpy_kcal_per_mol": 115.1}
{"bond": "C-H", "radicals_formed": "COC(=O)c1c(OC)c[c]cc1C(F)(F)F + [H]", "bond_dissociation_enthalpy_kcal_per_mol": 113.2}
{"bond": "C-H", "radicals_formed": "COC(=O)c1c(OC)[c]ccc1C(F)(F)F + [H]", "bond_dissociation_enthalpy_kcal_per_mol": 113.0}
{"bond": "C-C", "radicals_formed": "COC(=O)c1[c]cccc1OC + F[C](F)F", "bond_dissociation_enthalpy_kcal_per_mol": 107.8}
{"bond": "C-O", "radicals_formed": "COC(=O)c1[c]cccc1C(F)(F)F + C[O]", "bond_dissociation_enthalpy_kcal_per_mol": 101.7}
{"bond": "C-C", "radicals_formed": "CO[C]=O + COc1[c]c(C(F)(F)F)ccc1", "bond_dissociation_enthalpy_kcal_per_mol": 100.9}
{"bond": "C-H", "radicals_formed": "[CH2]OC(=O)c1c(OC)cccc1C(F)(F)F + [H]", "bond_dissociation_enthalpy_kcal_per_mol": 99.8}
{"bond": "C-O", "radicals_formed": "C[O] + COc1cccc(C(F)(F)F)c1[C]=O", "bond_dissociation_enthalpy_kcal_per_mol": 98.7}
{"bond": "C-H", "radicals_formed": "[CH2]Oc1cccc(C(F)(F)F)c1C(=O)OC + [H]", "bond_dissociation_enthalpy_kcal_per_mol": 98.2}
{"bond": "C-O", "radicals_formed": "[CH3] + COc1cccc(C(F)(F)F)c1C([O])=O", "bond_dissociation_enthalpy_kcal_per_mol": 87.8}
{"bond": "C-O", "radicals_formed": "COC(=O)c1c([O])cccc1C(F)(F)F + [CH3]", "bond_dissociation_enthalpy_kcal_per_mol": 66.8}